## Acidities (calculated, gas phase, 298.15 K, ±0.5 kcal/mol)

### COC(=O)CSC(=O)Cc1ccc(C)cc1

ion formed	atom	deprotonation enthalpy (kcal/mol)
COC(=O)CSC(=O)[CH-]c1ccc(C)cc1	C	341.6
COC(=O)[CH-]SC(=O)Cc1ccc(C)cc1	C	353.4

### COCC(=O)SCC(=O)O

ion formed	atom	deprotonation enthalpy (kcal/mol)
COCC(=O)SCC(=O)[O-]	O	335.8
CO[CH-]C(=O)SCC(=O)O	C	337.5
COCC(=O)S[CH-]C(=O)O	C	352.0

### COCCC(=O)SCCCO

ion formed	atom	deprotonation enthalpy (kcal/mol)
COC[CH-]C(=O)SCCCO	C	346.0
COCCC(=O)SCCC[O-]	O	373.3